**Conformers (calculated, isolated molecules, atoms numbered as in the SMILES, hydrogens last, ±0.4 kJ/mol)**

**CS[C@@H](O)Cl**

conformer,shape,relative energy (kJ/mol)
1,C1-S2-C3-O4 62°; S2-C3-O4-H10 52°,0.0
2,C1-S2-C3-O4 -178°; S2-C3-O4-H10 57°,4.0
3,C1-S2-C3-O4 -57°; S2-C3-O4-H10 175°,6.1

**NC(=O)[C@@H](O)Cl**

conformer,shape,relative energy (kJ/mol)
1,H7-N1-C2-O3 -163°; N1-C2-C4-O5 170°; C2-C4-O5-H10 17°; hydrogen bond O5-H···O3 1.99 Å,0.0
2,H7-N1-C2-O3 -2°; N1-C2-C4-O5 -24°; C2-C4-O5-H10 178°,13.0
3,H7-N1-C2-O3 -7°; N1-C2-C4-O5 -2°; C2-C4-O5-H10 89°,20.6